# Enthalpies of homolysis (computed, isolated molecules, 298.15 K, machine-learned potential, ±0.03 eV)

## COC(=O)c1cccc(NC(=O)CS(C)(=O)=O)c1

bond  radicals formed                                               enthalpy of homolysis (eV)
C-O   [CH3] (methyl radical) + CS(=O)(=O)CC(=O)Nc1cccc(C([O])=O)c1  3.817
C-O   C[O] (methoxy radical) + CS(=O)(=O)CC(=O)Nc1cccc([C]=O)c1     4.377
C-C   CO[C]=O + CS(=O)(=O)CC(=O)Nc1c[c]ccc1                         4.667
C-N   COC(=O)c1c[c]ccc1 + CS(=O)(=O)CC([NH])=O                      4.914
C-N   COC(=O)c1cccc([NH])c1 + CS(=O)(=O)C[C]=O                      3.867
C-C   COC(=O)c1cccc(N[C]=O)c1 + [CH2]S(C)(=O)=O                     3.948
C-S   [CH2]C(=O)Nc1cccc(C(=O)OC)c1 + C[S](=O)=O                     2.986
C-S   COC(=O)c1cccc(NC(=O)C[S](=O)=O)c1 + [CH3] (methyl radical)    3.236
C-H   [CH2]OC(=O)c1cccc(NC(=O)CS(C)(=O)=O)c1 + [H] (hydrogen atom)  4.306
C-H   COC(=O)c1[c]ccc(NC(=O)CS(C)(=O)=O)c1 + [H] (hydrogen atom)    4.965
C-H   COC(=O)c1c[c]cc(NC(=O)CS(C)(=O)=O)c1 + [H] (hydrogen atom)    4.900
C-H   COC(=O)c1cc[c]c(NC(=O)CS(C)(=O)=O)c1 + [H] (hydrogen atom)    4.921
N-H   COC(=O)c1cccc([N]C(=O)CS(C)(=O)=O)c1 + [H] (hydrogen atom)    4.379
C-H   COC(=O)c1cccc(NC(=O)[CH]S(C)(=O)=O)c1 + [H] (hydrogen atom)   4.312
C-H   [CH2]S(=O)(=O)CC(=O)Nc1cccc(C(=O)OC)c1 + [H] (hydrogen atom)  4.556
C-H   COC(=O)c1[c]c(NC(=O)CS(C)(=O)=O)ccc1 + [H] (hydrogen atom)    4.975

## CC(C)c1cnc(-c2ccccc2)nc1

bond  radicals formed                                     enthalpy of homolysis (eV)
C-C   [CH3] (methyl radical) + C[CH]c1cnc(-c2ccccc2)nc1   3.299
C-C   C[CH]C (isopropyl radical) + [c]1cnc(-c2ccccc2)nc1  4.479
C-C   CC(C)c1cn[c]nc1 + [c]1ccccc1 (phenyl radical)       5.105
C-H   [CH2]C(C)c1cnc(-c2ccccc2)nc1 + [H] (hydrogen atom)  4.410
C-H   C[C](C)c1cnc(-c2ccccc2)nc1 + [H] (hydrogen atom)    3.726
C-H   CC(C)c1[c]nc(-c2ccccc2)nc1 + [H] (hydrogen atom)    4.544
C-H   CC(C)c1cnc(-c2[c]cccc2)nc1 + [H] (hydrogen atom)    4.935
C-H   CC(C)c1cnc(-c2c[c]ccc2)nc1 + [H] (hydrogen atom)    4.882
C-H   CC(C)c1cnc(-c2cc[c]cc2)nc1 + [H] (hydrogen atom)    4.887

## N#CC(CC(F)(F)F)C(F)F

bond  radicals formed                                enthalpy of homolysis (eV)
C-C   [C]#N + FC(F)[CH]CC(F)(F)F                     4.990
C-C   N#C[CH]C(F)F + [CH2]C(F)(F)F                   3.654
C-C   [CH2]C(C#N)C(F)F + F[C](F)F                    4.289
C-F   N#CC(C[C](F)F)C(F)F + [F] (fluorine atom)      5.486
C-C   N#C[CH]CC(F)(F)F + F[CH]F                      3.613
C-F   N#CC([CH]F)CC(F)(F)F + [F] (fluorine atom)     5.221
C-H   N#C[C](CC(F)(F)F)C(F)F + [H] (hydrogen atom)   4.055
C-H   N#CC([CH]C(F)(F)F)C(F)F + [H] (hydrogen atom)  4.522
C-H   N#CC(CC(F)(F)F)[C](F)F + [H] (hydrogen atom)   4.474

## CCCNC(=O)C(N)N(C)C

bond  radicals formed                                 enthalpy of homolysis (eV)
C-C   [CH3] (methyl radical) + [CH2]CNC(=O)C(N)N(C)C  3.933
C-C   [CH2]C (ethyl radical) + [CH2]NC(=O)C(N)N(C)C   3.585
C-N   [CH2]CC + CN(C)C(N)C([NH])=O                    4.318
C-N   CCC[NH] + CN(C)C(N)[C]=O                        4.368
C-C   CCCN[C]=O + CN(C)[CH]N                          3.623
C-N   CCCNC(=O)[CH]N(C)C + [NH2] (amino radical)      3.475
C-N   CCCNC(=O)[CH]N + C[N]C                          3.118
C-N   CCCNC(=O)C(N)[N]C + [CH3] (methyl radical)      3.476
C-H   [CH2]CCNC(=O)C(N)N(C)C + [H] (hydrogen atom)    4.406
C-H   C[CH]CNC(=O)C(N)N(C)C + [H] (hydrogen atom)     4.339
C-H   CC[CH]NC(=O)C(N)N(C)C + [H] (hydrogen atom)     4.132
N-H   CCC[N]C(=O)C(N)N(C)C + [H] (hydrogen atom)      4.820
C-H   CCCNC(=O)[C](N)N(C)C + [H] (hydrogen atom)      3.650
N-H   CCCNC(=O)C([NH])N(C)C + [H] (hydrogen atom)     4.365
C-H   [CH2]N(C)C(N)C(=O)NCCC + [H] (hydrogen atom)    4.113

## NCNNc1ccsc1

bond  radicals formed                         enthalpy of homolysis (eV)
C-N   [NH2] (amino radical) + [CH2]NNc1ccsc1  3.636
C-N   [CH2]N + [NH]Nc1ccsc1                   2.667
N-N   [NH]CN + [NH]c1ccsc1                    2.209
C-N   [NH]NCN + [c]1ccsc1                     3.623
N-H   [NH]CNNc1ccsc1 + [H] (hydrogen atom)    4.355
C-H   N[CH]NNc1ccsc1 + [H] (hydrogen atom)    4.054
N-H   NC[N]Nc1ccsc1 + [H] (hydrogen atom)     3.361
N-H   NCN[N]c1ccsc1 + [H] (hydrogen atom)     3.254
C-H   NCNNc1[c]csc1 + [H] (hydrogen atom)     5.019
C-H   NCNNc1c[c]sc1 + [H] (hydrogen atom)     5.094
C-H   NCNNc1[c]scc1 + [H] (hydrogen atom)     5.093

## CC(C)(C)C1CCC(S(C)(=O)=O)CC1C#N

bond  radicals formed                                              enthalpy of homolysis (eV)
C-C   [CH3] (methyl radical) + C[C](C)C1CCC(S(C)(=O)=O)CC1C#N      3.722
C-C   C[C](C)C (tert-butyl radical) + CS(=O)(=O)C1CC[CH]C(C#N)C1   3.683
C-S   CC(C)(C)C1CC[CH]CC1C#N + C[S](=O)=O                          3.128
C-S   CC(C)(C)C1CCC([S](=O)=O)CC1C#N + [CH3] (methyl radical)      3.112
C-C   CC(C)(C)C1[CH]CC(S(C)(=O)=O)CC1 + [C]#N                      5.155
C-H   [CH2]C(C)(C)C1CCC(S(C)(=O)=O)CC1C#N + [H] (hydrogen atom)    4.412
C-H   CC(C)(C)[C]1CCC(S(C)(=O)=O)CC1C#N + [H] (hydrogen atom)      4.208
C-H   CC(C)(C)C1[CH]CC(S(C)(=O)=O)CC1C#N + [H] (hydrogen atom)     4.307
C-H   CC(C)(C)C1C[CH]C(S(C)(=O)=O)CC1C#N + [H] (hydrogen atom)     4.360
C-H   CC(C)(C)C1CC[C](S(C)(=O)=O)CC1C#N + [H] (hydrogen atom)      4.209
C-H   [CH2]S(=O)(=O)C1CCC(C(C)(C)C)C(C#N)C1 + [H] (hydrogen atom)  4.517
C-H   CC(C)(C)C1CCC(S(C)(=O)=O)[CH]C1C#N + [H] (hydrogen atom)     4.381
C-H   CC(C)(C)C1CCC(S(C)(=O)=O)C[C]1C#N + [H] (hydrogen atom)      3.954

## C#CCC=Cc1cccc([N+](=O)[O-])c1

bond  radicals formed                                         enthalpy of homolysis (eV)
C-C   [C]#C + [CH2]C=Cc1cccc([N+](=O)[O-])c1                  4.598
C-C   C#C[CH2] + [CH]=Cc1cccc([N+](=O)[O-])c1                 3.905
C-C   [CH]=CCC#C + O=[N+]([O-])c1c[c]ccc1                     5.139
C-H   [C]#CCC=Cc1cccc([N+](=O)[O-])c1 + [H] (hydrogen atom)   5.788
C-H   C#C[CH]C=Cc1cccc([N+](=O)[O-])c1 + [H] (hydrogen atom)  3.281
C-H   C#CC[C]=Cc1cccc([N+](=O)[O-])c1 + [H] (hydrogen atom)   4.750
C-H   C#CCC=[C]c1cccc([N+](=O)[O-])c1 + [H] (hydrogen atom)   4.579
C-H   C#CCC=Cc1[c]ccc([N+](=O)[O-])c1 + [H] (hydrogen atom)   4.887
C-H   C#CCC=Cc1c[c]cc([N+](=O)[O-])c1 + [H] (hydrogen atom)   4.920
C-H   C#CCC=Cc1cc[c]c([N+](=O)[O-])c1 + [H] (hydrogen atom)   5.026
C-H   C#CCC=Cc1[c]c([N+](=O)[O-])ccc1 + [H] (hydrogen atom)   4.971
C-N   C#CCC=Cc1c[c]ccc1 + O=[N+][O-]                          3.198